Bonds broken and formed (computed, isolated molecules, 298.15 K, bond dissociation enthalpies in kcal/mol, ±0.5 kcal/mol)

Sc1ccnc(Cl)c1 + N → Nc1cc(S)ccn1 + Cl: ΔH -8.4 kcal/mol
  broken: C-Cl in Sc1ccnc(Cl)c1 92.7, N-H in N 107.2
  formed: C-N in Nc1cc(S)ccn1 105.3, Cl-H in Cl 103.0